# Isomers of C11H19N5O4S (computed, isolated molecules, 298.15 K, machine-learned potential, ±0.013 eV)

isomer,ΔH relative to the lowest isomer listed (eV)
N[C@H]1O[C@H](Cc2cncnn2)[C@@H](CCO)C[C@H]1S(N)(=O)=O,0.000
N[C@H]1O[C@@H](Cc2cncnn2)[C@H](CCO)C[C@H]1S(N)(=O)=O,0.007
N[C@H]1O[C@H](Cc2cncnn2)[C@H](CCO)C[C@H]1S(N)(=O)=O,0.042
N[C@H]1O[C@H](Cc2cncnn2)[C@@H](CCO)C[C@@H]1S(N)(=O)=O,0.062